Distorted molecules, computed positions (Å), displacements from the relaxed shape (Å), forces (kJ/mol/Å, ±0.9) and work on the way back, half of force times distance (kJ/mol). Atoms in the order of the SMILES, hydrogens last

CO/C(CC=O)=N/CB(O)O

21
positions, displacements, forces, work
C -1.055 2.087 1.481 0.132 -0.007 0.049 -250.5 193.8 82.4 15.2
O -1.766 1.036 0.894 0.032 0.112 0.005 80.9 -302.2 -115.1 15.9
C -1.024 0.251 -0.036 -0.008 0.081 -0.127 -268.1 42.6 378.4 21.2
C -1.709 -0.985 -0.358 0.049 0.074 -0.001 -315.5 98.0 413.6 4.3
C -1.688 -2.084 0.639 -0.048 0.064 -0.047 296.2 -355.1 245.8 24.2
O -1.305 -3.282 0.417 -0.027 -0.012 -0.022 -170.8 407.0 23.3 0.4
N 0.156 0.459 -0.232 -0.022 -0.037 -0.064 72.9 412.9 89.1 11.3
C 0.919 -0.318 -1.009 -0.080 0.072 -0.006 412.5 -490.7 -196.5 33.6
B 2.463 0.084 -1.036 -0.047 0.011 -0.125 118.9 152.2 336.1 23.0
O 2.696 1.195 -0.161 -0.138 0.022 0.024 290.5 -221.8 -259.0 25.6
O 3.545 -0.631 -1.509 0.078 0.002 0.061 -857.1 -286.5 -100.2 36.8
H -1.862 2.526 2.176 0.084 -0.029 0.125 119.2 -21.7 -110.5 1.6
H -0.209 1.939 2.154 0.106 0.111 0.128 28.6 -69.8 -76.3 7.2
H -0.941 2.707 0.601 -0.060 -0.059 -0.033 104.5 104.7 62.6 7.3
H -1.431 -1.302 -1.213 -0.047 0.131 0.092 178.9 -234.2 -569.0 45.7
H -2.754 -0.782 -0.374 0.060 0.017 0.075 -110.0 44.1 -39.8 4.4
H -1.810 -1.785 1.773 0.098 0.062 0.060 -30.4 -35.3 -196.0 8.5
H 0.792 -0.318 -2.091 0.118 0.015 -0.044 -132.7 -31.6 -21.6 7.6
H 0.931 -1.420 -0.585 0.025 0.021 0.128 -13.0 154.1 -125.3 6.6
H 1.880 1.513 0.102 -0.138 -0.012 -0.090 -253.3 95.8 88.6 -12.9
H 4.317 -0.278 -1.435 -0.021 -0.026 0.011 698.0 343.4 89.3 11.3

Sum of the work: 298.7 kJ/mol. Energy above the relaxed shape: 288.5 kJ/mol

OC[C@@H]1CC[C@H](c2ccccc2)CC1

32
positions, displacements, forces, work
O 3.073 2.193 -2.100 0.125 -0.003 -0.074 -2033.6 1423.1 554.1 149.7
C 2.049 1.320 -2.222 0.153 0.056 0.005 -473.3 -14.4 84.6 36.4
C 2.088 -0.033 -1.562 -0.074 0.050 0.004 342.0 -255.7 -231.3 19.5
C 1.000 -1.176 -1.794 -0.040 -0.099 0.082 79.1 435.4 -644.9 49.6
C -0.300 -0.783 -1.326 -0.047 -0.026 -0.195 393.7 465.9 528.3 66.8
C 0.033 -0.612 0.545 0.053 0.060 0.165 -313.2 -357.5 -418.7 53.6
C -1.382 -0.423 1.174 -0.085 -0.035 0.044 663.2 -316.6 -147.6 25.9
C -1.828 0.748 0.811 0.168 -0.057 -0.123 -877.3 135.2 513.3 109.1
C -3.264 1.068 1.670 -0.088 0.005 0.048 446.5 -304.6 -150.0 24.0
C -3.751 0.188 2.598 -0.073 0.059 0.076 502.8 -256.4 -239.2 35.0
C -2.980 -1.084 2.795 0.013 -0.022 0.068 304.3 212.7 -467.3 16.2
C -1.750 -1.527 2.000 0.063 -0.213 -0.035 -561.7 517.9 245.7 77.1
C 1.061 0.355 0.711 -0.010 -0.005 0.027 70.8 345.6 -470.8 7.6
C 2.385 0.039 -0.147 0.019 0.000 -0.092 -69.2 21.4 479.1 22.7
H 3.681 1.804 -2.224 -0.070 -0.016 0.168 2273.9 -1357.9 -451.7 106.7
H 1.113 1.775 -1.807 0.103 0.035 0.006 73.2 31.2 -59.2 -4.1
H 1.902 1.155 -3.239 0.185 0.044 0.057 -71.9 -41.2 -188.8 12.9
H 3.057 -0.452 -2.120 -0.031 0.018 -0.113 -145.1 17.5 119.2 4.3
H 0.830 -1.191 -3.099 -0.026 -0.081 -0.146 85.3 -30.7 309.8 22.5
H 1.473 -2.062 -1.550 0.101 0.015 0.035 23.0 -184.1 79.6 -1.2
H -0.699 0.207 -1.501 -0.029 0.016 -0.019 32.3 4.5 -68.3 -0.2
H -0.969 -1.452 -1.332 0.035 0.068 0.010 -501.0 -484.7 -26.0 25.4
H 0.390 -1.662 0.622 0.042 -0.013 -0.090 -5.9 53.7 64.0 3.4
H -1.670 1.595 0.253 -0.052 0.052 0.015 145.8 101.4 -145.6 2.2
H -3.634 1.984 1.458 0.067 -0.009 0.003 -147.7 256.7 -41.1 6.2
H -4.569 0.367 3.149 0.027 0.038 0.092 -264.7 50.9 182.6 -5.8
H -3.346 -1.791 3.371 0.028 0.004 -0.054 -183.9 -290.5 308.8 11.5
H -1.136 -2.333 2.328 0.146 -0.089 0.130 24.0 -38.7 -28.2 -1.6
H 1.256 0.380 1.688 0.002 -0.011 -0.072 132.5 66.0 386.4 14.1
H 0.691 1.425 0.350 -0.024 0.071 -0.055 57.8 -188.9 97.5 10.1
H 3.103 0.849 0.183 -0.011 0.046 0.030 -43.9 -102.2 -67.3 3.1
H 2.653 -0.939 0.363 -0.107 -0.028 0.044 41.9 84.8 -107.0 5.8

Sum of the work: 908.5 kJ/mol. Energy above the relaxed shape: 960.5 kJ/mol

CC(=O)/C(C)=C\C(N)=O

18
positions, displacements, forces, work
C 1.266 -0.554 1.793 -0.007 0.030 0.000 48.6 -78.2 87.2 1.3
C 1.266 0.251 0.558 -0.017 -0.050 -0.022 -93.8 11.6 53.6 0.1
O 2.014 1.175 0.431 -0.002 -0.081 -0.026 90.7 114.0 -57.9 4.0
C 0.427 -0.166 -0.620 -0.037 -0.024 -0.011 -211.1 69.5 18.8 -3.0
C 1.248 -0.773 -1.672 -0.020 0.057 -0.003 -138.7 -373.4 26.0 9.3
C -0.927 0.076 -0.768 -0.084 -0.028 -0.031 338.0 107.9 251.2 19.6
C -1.659 0.877 0.273 -0.046 0.055 -0.032 492.4 -151.2 399.5 21.9
N -2.901 1.038 0.060 0.022 0.003 0.056 -295.6 -171.4 -608.5 20.5
O -1.178 1.176 1.434 -0.054 -0.002 0.071 -61.8 -53.5 -344.9 10.5
H 0.286 -0.782 2.158 0.033 -0.003 0.049 -66.0 1.9 -1.5 1.1
H 1.713 -1.515 1.519 -0.030 0.020 -0.015 16.0 -6.3 19.9 0.5
H 1.836 -0.092 2.625 0.000 0.016 0.033 -18.6 -14.1 -81.6 1.5
H 1.762 -1.706 -1.231 0.024 0.025 0.040 -73.3 107.1 -68.9 0.9
H 2.027 -0.170 -1.954 -0.040 -0.002 0.048 166.5 165.7 -81.7 5.5
H 0.613 -1.102 -2.531 -0.037 0.003 -0.011 70.8 29.8 53.6 1.6
H -1.358 -0.172 -1.675 0.003 0.038 -0.039 -103.9 -42.0 -152.1 -2.0
H -3.369 1.616 0.621 0.086 0.002 -0.008 -225.8 248.9 256.5 10.5
H -3.270 0.903 -0.937 0.003 0.022 -0.015 65.4 33.3 230.6 1.3

Sum of the work: 105.0 kJ/mol. Energy above the relaxed shape: 104.6 kJ/mol